Bond dissociation enthalpy by substituent (calculated, isolated molecules, 298.15 K, ±2 kJ/mol)

| substituent | molecule | product | bond dissociation enthalpy (kJ/mol) |
| --- | --- | --- | --- |
| carbamoyl | Cc1ccc2c(C(N)=O)c[nH]c2c1 | Cc1c[c]c2c(C(N)=O)c[nH]c2c1 + [H] | 464.4 |
| vinyl | C=Cc1c[nH]c2cc(C)ccc12 | C=Cc1c[nH]c2cc(C)c[c]c12 + [H] | 466.4 |
| tert-butyl | Cc1ccc2c(C(C)(C)C)c[nH]c2c1 | Cc1c[c]c2c(C(C)(C)C)c[nH]c2c1 + [H] | 467.2 |
| isopropyl | Cc1ccc2c(C(C)C)c[nH]c2c1 | Cc1c[c]c2c(C(C)C)c[nH]c2c1 + [H] | 468.3 |
| dimethylamino | Cc1ccc2c(N(C)C)c[nH]c2c1 | Cc1c[c]c2c(N(C)C)c[nH]c2c1 + [H] | 469.4 |
| acetamido | CC(=O)Nc1c[nH]c2cc(C)ccc12 | CC(=O)Nc1c[nH]c2cc(C)c[c]c12 + [H] | 469.6 |
| cyclopropyl | Cc1ccc2c(C3CC3)c[nH]c2c1 | Cc1c[c]c2c(C3CC3)c[nH]c2c1 + [H] | 470.0 |
| phenyl | Cc1ccc2c(-c3ccccc3)c[nH]c2c1 | Cc1c[c]c2c(-c3ccccc3)c[nH]c2c1 + [H] | 470.0 |
| aminomethyl | Cc1ccc2c(CN)c[nH]c2c1 | Cc1c[c]c2c(CN)c[nH]c2c1 + [H] | 470.2 |
| hydroxy | Cc1ccc2c(O)c[nH]c2c1 | Cc1c[c]c2c(O)c[nH]c2c1 + [H] | 470.4 |
| ethyl | CCc1c[nH]c2cc(C)ccc12 | CCc1c[nH]c2cc(C)c[c]c12 + [H] | 471.0 |
| methyl | Cc1ccc2c(C)c[nH]c2c1 | Cc1c[c]c2c(C)c[nH]c2c1 + [H] | 471.4 |
| amino | Cc1ccc2c(N)c[nH]c2c1 | Cc1c[c]c2c(N)c[nH]c2c1 + [H] | 471.5 |
| benzyl | Cc1ccc2c(Cc3ccccc3)c[nH]c2c1 | Cc1c[c]c2c(Cc3ccccc3)c[nH]c2c1 + [H] | 471.8 |
| H | Cc1ccc2cc[nH]c2c1 | Cc1c[c]c2cc[nH]c2c1 + [H] | 472.2 |
| acetyl | CC(=O)c1c[nH]c2cc(C)ccc12 | CC(=O)c1c[nH]c2cc(C)c[c]c12 + [H] | 472.9 |
| hydroxymethyl | Cc1ccc2c(CO)c[nH]c2c1 | Cc1c[c]c2c(CO)c[nH]c2c1 + [H] | 474.1 |
| methylthio | CSc1c[nH]c2cc(C)ccc12 | CSc1c[nH]c2cc(C)c[c]c12 + [H] | 475.0 |
| acetoxy | CC(=O)Oc1c[nH]c2cc(C)ccc12 | CC(=O)Oc1c[nH]c2cc(C)c[c]c12 + [H] | 475.3 |
| methoxy | COc1c[nH]c2cc(C)ccc12 | COc1c[nH]c2cc(C)c[c]c12 + [H] | 475.8 |
| mercapto | Cc1ccc2c(S)c[nH]c2c1 | Cc1c[c]c2c(S)c[nH]c2c1 + [H] | 476.0 |
| fluoro | Cc1ccc2c(F)c[nH]c2c1 | Cc1c[c]c2c(F)c[nH]c2c1 + [H] | 476.1 |
| ethynyl | C#Cc1c[nH]c2cc(C)ccc12 | C#Cc1c[nH]c2cc(C)c[c]c12 + [H] | 476.4 |
| trifluoromethyl | Cc1ccc2c(C(F)(F)F)c[nH]c2c1 | Cc1c[c]c2c(C(F)(F)F)c[nH]c2c1 + [H] | 476.6 |
| chloro | Cc1ccc2c(Cl)c[nH]c2c1 | Cc1c[c]c2c(Cl)c[nH]c2c1 + [H] | 476.8 |
| bromo | Cc1ccc2c(Br)c[nH]c2c1 | Cc1c[c]c2c(Br)c[nH]c2c1 + [H] | 476.9 |
| methoxycarbonyl | COC(=O)c1c[nH]c2cc(C)ccc12 | COC(=O)c1c[nH]c2cc(C)c[c]c12 + [H] | 477.7 |
| cyano | Cc1ccc2c(C#N)c[nH]c2c1 | Cc1c[c]c2c(C#N)c[nH]c2c1 + [H] | 477.9 |
| formyl | Cc1ccc2c(C=O)c[nH]c2c1 | Cc1c[c]c2c(C=O)c[nH]c2c1 + [H] | 478.1 |
| methylsulfonyl | Cc1ccc2c(S(C)(=O)=O)c[nH]c2c1 | Cc1c[c]c2c(S(C)(=O)=O)c[nH]c2c1 + [H] | 478.3 |
| carboxy | Cc1ccc2c(C(=O)O)c[nH]c2c1 | Cc1c[c]c2c(C(=O)O)c[nH]c2c1 + [H] | 479.3 |
| nitro | Cc1ccc2c([N+](=O)[O-])c[nH]c2c1 | Cc1c[c]c2c([N+](=O)[O-])c[nH]c2c1 + [H] | 480.9 |

| substituent | molecule | product | bond dissociation enthalpy (kJ/mol) |
| --- | --- | --- | --- |
| acetyl | CC(=O)Nc1ccc(C(C)=O)[nH]1 | CC(=O)Nc1c[c]c(C(C)=O)[nH]1 + [H] | 499.3 |
| ethyl | CCc1ccc(NC(C)=O)[nH]1 | CCc1[c]cc(NC(C)=O)[nH]1 + [H] | 499.4 |
| H | CC(=O)Nc1ccc[nH]1 | CC(=O)Nc1c[c]c[nH]1 + [H] | 499.8 |
| cyclopropyl | CC(=O)Nc1ccc(C2CC2)[nH]1 | CC(=O)Nc1c[c]c(C2CC2)[nH]1 + [H] | 499.8 |
| hydroxymethyl | CC(=O)Nc1ccc(CO)[nH]1 | CC(=O)Nc1c[c]c(CO)[nH]1 + [H] | 499.9 |
| benzyl | CC(=O)Nc1ccc(Cc2ccccc2)[nH]1 | CC(=O)Nc1c[c]c(Cc2ccccc2)[nH]1 + [H] | 499.9 |
| vinyl | C=Cc1ccc(NC(C)=O)[nH]1 | C=Cc1[c]cc(NC(C)=O)[nH]1 + [H] | 500.5 |
| amino | CC(=O)Nc1ccc(N)[nH]1 | CC(=O)Nc1c[c]c(N)[nH]1 + [H] | 500.5 |
| methylthio | CSc1ccc(NC(C)=O)[nH]1 | CSc1[c]cc(NC(C)=O)[nH]1 + [H] | 501.5 |
| mercapto | CC(=O)Nc1ccc(S)[nH]1 | CC(=O)Nc1c[c]c(S)[nH]1 + [H] | 502.3 |
| carboxy | CC(=O)Nc1ccc(C(=O)O)[nH]1 | CC(=O)Nc1c[c]c(C(=O)O)[nH]1 + [H] | 503.8 |
| acetoxy | CC(=O)Nc1ccc(OC(C)=O)[nH]1 | CC(=O)Nc1c[c]c(OC(C)=O)[nH]1 + [H] | 504.1 |
| trifluoromethyl | CC(=O)Nc1ccc(C(F)(F)F)[nH]1 | CC(=O)Nc1c[c]c(C(F)(F)F)[nH]1 + [H] | 504.9 |
| fluoro | CC(=O)Nc1ccc(F)[nH]1 | CC(=O)Nc1c[c]c(F)[nH]1 + [H] | 507.8 |

| substituent | molecule | product | bond dissociation enthalpy (kJ/mol) |
| --- | --- | --- | --- |
| benzyl | COCCCCCCc1ccccc1 | [CH2]OC + [CH2]CCCCc1ccccc1 | 359.0 |
| acetoxy | COCCCCCOC(C)=O | [CH2]OC + [CH2]CCCOC(C)=O | 359.0 |
| methyl | CCCCCCOC | [CH2]CCCC + [CH2]OC | 359.1 |
| ethyl | CCCCCCCOC | [CH2]CCCCC + [CH2]OC | 359.2 |
| acetyl | COCCCCCC(C)=O | [CH2]OC + [CH2]CCCC(C)=O | 360.3 |
| methoxycarbonyl | COCCCCCC(=O)OC | [CH2]OC + [CH2]CCCC(=O)OC | 360.3 |
| isopropyl | COCCCCCC(C)C | [CH2]OC + [CH2]CCCC(C)C | 360.3 |
| carboxy | COCCCCCC(=O)O | [CH2]OC + [CH2]CCCC(=O)O | 360.8 |
| fluoro | COCCCCCF | [CH2]OC + [CH2]CCCF | 361.3 |
| bromo | COCCCCCBr | [CH2]OC + [CH2]CCCBr | 361.3 |
| amino | COCCCCCN | [CH2]OC + [CH2]CCCN | 361.3 |
| formyl | COCCCCCC=O | [CH2]OC + [CH2]CCCC=O | 361.4 |
| H | CCCCCOC | [CH2]CCC + [CH2]OC | 361.5 |
| phenyl | COCCCCCc1ccccc1 | [CH2]OC + [CH2]CCCc1ccccc1 | 361.6 |
| dimethylamino | COCCCCCN(C)C | [CH2]OC + [CH2]CCCN(C)C | 361.7 |
| tert-butyl | COCCCCCC(C)(C)C | [CH2]OC + [CH2]CCCC(C)(C)C | 361.9 |
| cyclopropyl | COCCCCCC1CC1 | [CH2]OC + [CH2]CCCC1CC1 | 361.9 |
| methoxy | COCCCCCOC | [CH2]OC + [CH2]CCCOC | 362.0 |
| mercapto | COCCCCCS | [CH2]OC + [CH2]CCCS | 362.1 |
| vinyl | C=CCCCCCOC | [CH2]CCCC=C + [CH2]OC | 362.1 |
| chloro | COCCCCCCl | [CH2]OC + [CH2]CCCCl | 362.1 |
| ethynyl | C#CCCCCCOC | C#CCCC[CH2] + [CH2]OC | 362.2 |
| aminomethyl | COCCCCCCN | [CH2]OC + [CH2]CCCCN | 362.3 |
| methylthio | COCCCCCSC | [CH2]OC + [CH2]CCCSC | 362.4 |
| cyano | COCCCCCC#N | [CH2]OC + [CH2]CCCC#N | 362.5 |
| hydroxymethyl | COCCCCCCO | [CH2]OC + [CH2]CCCCO | 362.8 |
| trifluoromethyl | COCCCCCC(F)(F)F | [CH2]OC + [CH2]CCCC(F)(F)F | 362.9 |
| hydroxy | COCCCCCO | [CH2]OC + [CH2]CCCO | 363.2 |
| carbamoyl | COCCCCCC(N)=O | [CH2]OC + [CH2]CCCC(N)=O | 363.4 |
| nitro | COCCCCC[N+](=O)[O-] | [CH2]OC + [CH2]CCC[N+](=O)[O-] | 363.9 |
| methylsulfonyl | COCCCCCS(C)(=O)=O | [CH2]OC + [CH2]CCCS(C)(=O)=O | 364.1 |
| acetamido | COCCCCCNC(C)=O | [CH2]OC + [CH2]CCCNC(C)=O | 364.7 |